Bonds broken and formed (computed, gas phase, 298.15 K, bond dissociation enthalpies in kcal/mol, machine-learned potential, ±0.6 kcal/mol)

CC(=O)NC1CCN(C(F)(F)F)C(=O)C1 + N → CC(=O)NC1CCN(N)C(=O)C1 + FC(F)F
Broken: N-C in CC(=O)NC1CCN(C(F)(F)F)C(=O)C1 98.2, N-H in N 107.2
Formed: N-N in CC(=O)NC1CCN(N)C(=O)C1 74.6, C-H in FC(F)F 106.6
ΔH = 205.4 - 181.2 = 24.2 kcal/mol